# Computed geometry (isolated molecules, Å, at the energy minimum)

31
C10H20S
H -1.22 -1.92 2.31
C 0.52 -2.27 0.37
H 1.10 -1.38 2.89
H -2.68 1.08 0.80
H -1.64 -0.10 -1.25
H -1.46 -0.17 2.22
C -0.07 0.97 -2.36
H 2.09 0.86 -2.69
H 2.17 1.17 0.10
H 1.58 2.32 -1.87
C -2.14 1.90 0.33
H 0.66 -3.01 1.16
H 2.21 -0.67 1.72
H 1.02 0.35 2.54
H -2.48 2.83 0.77
H -1.99 -1.22 0.89
H -2.36 1.92 -0.73
C 0.17 -0.92 1.00
H 1.45 -2.24 -0.21
C -1.21 -1.06 1.64
C 1.40 1.25 -1.95
C 1.19 -0.63 2.10
S -0.37 1.83 0.64
H -0.16 0.62 -3.39
C 0.19 0.22 -0.07
C 1.60 0.55 -0.60
C -0.56 -0.08 -1.37
H -0.27 -2.64 -0.28
H -0.25 -1.07 -1.71
H 2.16 -0.38 -0.73
H -0.66 1.88 -2.27
SMILES: CSC1(C(C)(C)C)CCCC1

36
C11H23NS
C -0.73 -0.86 -0.52
C -1.31 0.03 2.23
H -1.83 -1.59 3.33
C 1.37 0.93 -2.10
H 0.09 1.59 1.78
H -0.65 -2.98 -0.35
H 0.85 0.16 -2.67
H -2.48 0.58 -2.06
H 0.50 -2.20 0.71
H -1.81 -0.71 -0.57
H -1.40 0.57 3.17
H 0.92 1.89 -2.32
H 3.02 2.03 -0.42
C 1.38 0.65 -0.60
C -0.06 0.55 1.51
H -1.13 1.39 -2.88
H 2.29 -0.88 0.68
N -1.20 -1.39 2.57
H -1.45 -3.30 1.85
S -1.16 1.88 -0.50
C 2.07 1.83 0.08
H 1.46 2.73 0.02
C -1.87 1.48 -2.10
H -2.21 0.26 1.65
C 2.24 -0.60 -0.37
C -0.51 -2.13 0.32
H 0.79 -0.00 1.91
H 1.88 -1.45 -0.94
H 2.29 1.63 1.13
H -2.52 2.32 -2.34
H 3.26 -0.38 -0.70
C -1.50 -2.28 1.47
H -0.41 -1.04 -1.55
H 2.40 0.96 -2.46
C -0.08 0.45 -0.03
H -2.52 -2.13 1.07
SMILES: CS[C@]1(C(C)(C)C)CCCNCC1